**Bond lengths and angles of c1ccc(C[C@H]2CN2c2ccncc2)cc1, calculated (isolated molecules, atoms numbered as in the SMILES, hydrogens last)**

bond	length (Å)
C1:C2	1.390
C2:C3	1.391
C3:C4	1.394
C4-C5	1.505
C5-C6	1.507
C6-C7	1.487
C7-N8	1.459
N8-C9	1.401
C9:C10	1.394
C10:C11	1.387
C11:N12	1.337
N12:C13	1.335
C13:C14	1.388
C4:C15	1.396
C15:C16	1.390
C16:C1	1.392
N8-C6	1.455
C14:C9	1.392

angle	value (degrees)
C2-C1-C16	119.7
C1-C2-C3	120.0
C2-C3-C4	120.8
C3-C4-C5	120.8
C3-C4-C15	118.8
C5-C4-C15	120.3
C4-C5-C6	110.9
C5-C6-C7	122.5
C5-C6-N8	116.5
C7-C6-N8	59.4
C6-C7-N8	59.2
C7-N8-C9	119.2
C7-N8-C6	61.4
C9-N8-C6	119.2